**Computed bonds broken and formed (gas phase, 298.15 K, bond dissociation enthalpies in kJ/mol, ±2 kJ/mol)**

NC(=O)C1CC(=O)N(C(=O)O)C1 + C -> CC(N)=O + O=C(O)N1CCCC1=O: ΔH 13.0 kJ/mol
  broken: C-C in NC(=O)C1CC(=O)N(C(=O)O)C1 353.1, C-H in C 438.0
  formed: C-C in CC(N)=O 366.9, C-H in O=C(O)N1CCCC1=O 411.2

NC(=O)C1CC(=O)N(c2ccccc2)C1 + Cl -> NCl + O=CC1CC(=O)N(c2ccccc2)C1: ΔH 216.4 kJ/mol
  broken: N-C in NC(=O)C1CC(=O)N(c2ccccc2)C1 419.0, Cl-H in Cl 431.1
  formed: N-Cl in NCl 256.4, C-H in O=CC1CC(=O)N(c2ccccc2)C1 377.3